## Bonds broken and formed (computed, gas phase, 298.15 K, bond dissociation enthalpies in kcal/mol, ±0.6 kcal/mol)

CN(C)C1COCC2(O)SCCC2(C)C1 + Cl -> CN(C)C1COCC2(O)SCCC2(C)C1Cl + [H][H]; broken C-H in CN(C)C1COCC2(O)SCCC2(C)C1 94.7, Cl-H in Cl 103.0; formed C-Cl in CN(C)C1COCC2(O)SCCC2(C)C1Cl 76.7, H-H in [H][H] 104.1; ΔH 197.7 - 180.8 = 16.9 kcal/mol